# Calculated electron affinities of radicals (isolated molecules, 298.15 K, from a machine-learned potential, ±1.8 kJ/mol)

radical	anion	electron affinity (kJ/mol)
[NH]CCC1CO1	[NH-]CCC1CO1	88